A distorted molecule: calculated positions (Å) and forces (eV/Å, ±0.009); atoms in the order of the SMILES, hydrogens last

# C=C/C=N\C(=O)OC

Energy above the relaxed shape: 3.33 eV

atom x y z Fx Fy Fz
C1 2.37 -1.29 -1.32 2.29 -6.41 -3.74
C2 1.30 -0.78 -0.91 -4.17 7.07 3.38
C3 -0.04 -1.28 -1.06 0.73 -3.70 -1.71
N4 -1.13 -0.87 -0.61 -0.48 2.59 0.38
C5 -1.06 0.44 -0.12 -2.72 1.14 3.35
O6 -1.07 1.52 -0.63 0.56 -1.89 0.28
O7 -1.42 0.37 1.43 2.08 -9.39 -8.30
C8 -1.54 1.49 1.89 4.24 7.96 8.66
H9 2.31 -2.34 -1.90 0.30 2.36 1.33
H10 3.29 -0.88 -1.20 2.26 0.98 0.27
H11 1.39 0.36 -0.40 -0.40 -3.19 -1.18
H12 -0.14 -2.25 -1.63 0.49 0.85 0.64
H13 -0.56 2.17 1.93 -1.44 -0.93 -0.85
H14 -1.52 1.32 3.04 -0.95 0.67 -1.44
H15 -2.30 2.09 1.60 -2.81 1.90 -1.08